Reaction enthalpies from bond strengths (computed, isolated molecules, 298.15 K, bond dissociation enthalpies in kcal/mol, ±0.5 kcal/mol):

C=CCNC(=O)NCC + [H][H] (hydrogen) → CCNC=O + C=CCN: ΔH 3.5 kcal/mol
  broken: C-N in C=CCNC(=O)NCC 93.9, H-H in [H][H] (hydrogen) 104.1
  formed: C-H in CCNC=O 94.1, N-H in C=CCN 100.4

CC(CO)C(=O)O + ClCl (chlorine) → O=C(O)C(Cl)CO + CCl (chloromethane): ΔH -16.9 kcal/mol
  broken: C-C in CC(CO)C(=O)O 85.1, Cl-Cl in ClCl (chlorine) 57.8
  formed: C-Cl in O=C(O)C(Cl)CO 76.2, C-Cl in CCl (chloromethane) 83.6

CCCC#N + OO (hydrogen peroxide) → CC(O)CC#N + O (water): ΔH -65.4 kcal/mol
  broken: C-H in CCCC#N 100.2, O-O in OO (hydrogen peroxide) 50.1
  formed: C-O in CC(O)CC#N 97.1, H-O in O (water) 118.6

N#CCCS(N)(=O)=O + ClCl (chlorine) → N#CCCl + NS(=O)(=O)CCl: ΔH -10.9 kcal/mol
  broken: C-C in N#CCCS(N)(=O)=O 84.2, Cl-Cl in ClCl (chlorine) 57.8
  formed: C-Cl in N#CCCl 71.1, C-Cl in NS(=O)(=O)CCl 81.8

CC(=O)CC(Cl)Cl + [H][H] (hydrogen) → CC(=O)CCCl + Cl (hydrogen chloride): ΔH -17.7 kcal/mol
  broken: C-Cl in CC(=O)CC(Cl)Cl 79.5, H-H in [H][H] (hydrogen) 104.1
  formed: C-H in CC(=O)CCCl 98.3, Cl-H in Cl (hydrogen chloride) 103.0